Conformers, calculated (isolated molecules, atoms numbered as in the SMILES, hydrogens last, machine-learned potential, ±0.4 kJ/mol):

**c1onc2c1CC[C@@H]1CCOC[C@H]21**

conformer: shape | energy above the lowest (kJ/mol)
- 1: C7 on C8 axial; C4 on C13 equatorial | 0.0
- 2: C7 on C8 equatorial; C4 on C13 axial | 0.7
- 3: differs in other angles | 17.7
- 4: differs in other angles | 21.2

**c1onc2c1CN[C@@H]1OCC[C@H]21**

- 1: differs in other angles | 0.0
- 2: differs in other angles | 8.3
- 3: differs in other angles | 12.9
- 4: differs in other angles | 14.0

**c1onc2c1CS[C@@H]1CCCCC[C@@H]21**

- 1: differs in other angles | 0.0
- 2: differs in other angles | 1.5
- 3: differs in other angles | 1.8
- 4: differs in other angles | 11.7